# Computed heats of reaction (isolated molecules, 298.15 K, ±3 kJ/mol)

reaction: reaction enthalpy (kJ/mol), Gibbs energy of reaction (kJ/mol)
COC(CC(F)(F)F)NCO → COC(CC(F)(F)F)=NCO + [H][H]: 72.2, 35.6